Bonds broken and formed, computed (gas phase, 298.15 K, bond dissociation enthalpies in kJ/mol, from a machine-learned potential, ±3 kJ/mol)

C=Cc1ccc2cc(C(=O)OC)oc2c1 + ClCl -> Cl + C=Cc1ccc2cc(C(=O)OCCl)oc2c1: ΔH -116 kJ/mol
  broken: H-C in C=Cc1ccc2cc(C(=O)OC)oc2c1 416, Cl-Cl in ClCl 242
  formed: H-Cl in Cl 431, C-Cl in C=Cc1ccc2cc(C(=O)OCCl)oc2c1 343